# Reaction enthalpies from bond strengths, calculated (isolated molecules, 298.15 K, bond dissociation enthalpies in kcal/mol, ±0.5 kcal/mol)

COCC(=N)N(C)C + C → CN(C)C + COCC=N
Broken: N-C in COCC(=N)N(C)C 89.1, C-H in C 104.7
Formed: N-C in CN(C)C 78.8, C-H in COCC=N 96.9
ΔH = 193.8 - 175.7 = 18.1 kcal/mol

O=P(O)(O)CF + F → FF + CP(=O)(O)O
Broken: F-C in O=P(O)(O)CF 105.0, F-H in F 136.3
Formed: F-F in FF 38.3, C-H in CP(=O)(O)O 103.9
ΔH = 241.3 - 142.2 = 99.1 kcal/mol

CC(CCc1ccccc1)OC(=O)CCCO + O → O=C(O)CCCO + CC(O)CCc1ccccc1
Broken: C-O in CC(CCc1ccccc1)OC(=O)CCCO 103.1, O-H in O 118.6
Formed: C-O in O=C(O)CCCO 109.9, O-H in CC(O)CCc1ccccc1 106.0
ΔH = 221.7 - 215.9 = 5.8 kcal/mol